Proton affinities of methylthiobenzene, CSc1ccccc1 (computed, gas phase, 298.15 K, from a machine-learned potential, ±0.5 kcal/mol)

ion formed	atom	proton affinity (kcal/mol)
C[SH+]c1ccccc1	S	201.9